# Computed bond strengths of CC(C)(C)C1CCN(O)C1 (isolated molecules, 298.15 K, ±0.02 eV)

| bond | radicals formed | bond dissociation enthalpy (eV) |
| --- | --- | --- |
| N-O | CC(C)(C)C1CC[N]C1 + [OH] (hydroxyl radical) | 2.597 |
| O-H | CC(C)(C)C1CCN([O])C1 + [H] (hydrogen atom) | 3.152 |
| C-C | C[C](C)C (tert-butyl radical) + ON1C[CH]CC1 | 3.616 |
| C-C | [CH3] (methyl radical) + C[C](C)C1CCN(O)C1 | 3.758 |
| C-H | CC(C)(C)C1[CH]N(O)CC1 + [H] (hydrogen atom) | 4.012 |
| C-H | CC(C)(C)C1C[CH]N(O)C1 + [H] (hydrogen atom) | 4.044 |
| C-H | CC(C)(C)[C]1CCN(O)C1 + [H] (hydrogen atom) | 4.136 |
| C-H | CC(C)(C)C1[CH]CN(O)C1 + [H] (hydrogen atom) | 4.222 |
| C-H | [CH2]C(C)(C)C1CCN(O)C1 + [H] (hydrogen atom) | 4.405 |